Electron affinities of radicals, calculated (isolated molecules, 298.15 K, from a machine-learned potential, ±0.5 kcal/mol)

radical	anion	electron affinity (kcal/mol)
CC=NOC(=O)[CH][Si](C)(C)C	CC=NOC(=O)[CH-][Si](C)(C)C	52.8
C[CH]C(=O)ON=CF	C[CH-]C(=O)ON=CF	42.5
C[CH]C(=O)ON=Cc1ccc(F)cc1	C[CH-]C(=O)ON=Cc1ccc(F)cc1	43.8
CCC=NOC(=O)[CH]C(=O)O	CCC=NOC(=O)[CH-]C(=O)O	73.3
CCC=NOC(=O)CC([O])=O	CCC=NOC(=O)CC(=O)[O-]	91.4
[CH2]C(=O)ON=CCC	[CH2-]C(=O)ON=CCC	43.9
CC[CH]C(=O)ON=Cc1ccc(C)cc1	CC[CH-]C(=O)ON=Cc1ccc(C)cc1	42.7
CN(C)C=NOC(=O)[CH]C1CO1	CN(C)C=NOC(=O)[CH-]C1CO1	46.1
CN(C)[CH]C(=O)ON=CB(O)O	CN(C)[CH-]C(=O)ON=CB(O)O	36.9
CN(C)CC(=O)ON=CB([O])O	CN(C)CC(=O)ON=CB([O-])O	81.4
COC(=O)C=NOC(=O)[CH]C#N	COC(=O)C=NOC(=O)[CH-]C#N	75.1
COC(=O)C=NOC(=O)[CH]c1ccc(OC)cc1	COC(=O)C=NOC(=O)[CH-]c1ccc(OC)cc1	52.3
[CH2]C(=O)ON=CC(=O)OC	[CH2-]C(=O)ON=CC(=O)OC	53.9
COC=NOC(=O)[CH]B(O)O	COC=NOC(=O)[CH-]B(O)O	60.1
COC=NOC(=O)CB([O])O	COC=NOC(=O)CB([O-])O	81.1